Conformers, computed (isolated molecules, atoms numbered as in the SMILES, hydrogens last, ±0.4 kJ/mol):

**C1CCN[C@@H](S[C@@]23NCCCO[C@@H]2CCS3)CC1**

conformer,shape,ΔE (kJ/mol)
1,N4-C5-S6-C7 -77°; C5-S6-C7-N8 -53°,0.0
2,N4-C5-S6-C7 17°; C5-S6-C7-N8 -66°; hydrogen bond N4-H···N8 2.08 Å,7.1
3,N4-C5-S6-C7 -61°; C5-S6-C7-N8 75°; hydrogen bond N4-H···N8 2.13 Å,18.5
4,N4-C5-S6-C7 180°; C5-S6-C7-N8 46°,27.7

**C1CCN[C@@H](S[C@@]23NCCCO[C@H]2CCS3)CC1**

conformer,shape,ΔE (kJ/mol)
1,N4-C5-S6-C7 -61°; C5-S6-C7-N8 74°; hydrogen bond N8-H···N4 2.19 Å,0.0
2,N4-C5-S6-C7 -71°; C5-S6-C7-N8 65°; hydrogen bond N4-H···N8 2.20 Å,6.7
3,N4-C5-S6-C7 -90°; C5-S6-C7-N8 -53°; hydrogen bond N4-H···O12 2.14 Å,6.7
4,N4-C5-S6-C7 -58°; C5-S6-C7-N8 74°; hydrogen bond N8-H···N4 2.17 Å,7.5
5,N4-C5-S6-C7 -71°; C5-S6-C7-N8 67°; hydrogen bond N4-H···N8 2.14 Å,12.5

**C1CCN[C@@H](S[C@]23NCCCO[C@@H]2CCS3)CC1**

conformer,shape,ΔE (kJ/mol)
1,N4-C5-S6-C7 -80°; C5-S6-C7-N8 51°; hydrogen bond N8-H···N4 2.09 Å,0.0
2,N4-C5-S6-C7 31°; C5-S6-C7-N8 -74°; hydrogen bond N8-H···N4 2.18 Å,4.2
3,N4-C5-S6-C7 -103°; C5-S6-C7-N8 -63°,6.9
4,N4-C5-S6-C7 -177°; C5-S6-C7-N8 -83°,8.9
5,N4-C5-S6-C7 -87°; C5-S6-C7-N8 -179°; hydrogen bond N4-H···O12 2.15 Å,11.4

**C1CCN[C@@H](S[C@]23NCCCO[C@H]2CCS3)CC1**

conformer,shape,ΔE (kJ/mol)
1,N4-C5-S6-C7 -106°; C5-S6-C7-N8 -67°,0.0
2,N4-C5-S6-C7 -135°; C5-S6-C7-N8 -66°,4.0
3,N4-C5-S6-C7 -72°; C5-S6-C7-N8 58°; hydrogen bond N8-H···N4 2.03 Å,10.2
4,N4-C5-S6-C7 46°; C5-S6-C7-N8 162°,14.7

**C1CCN[C@@]23CCSC[C@@H]2CCC[C@@H]3CC1**

conformer,shape,ΔE (kJ/mol)
1,N4 on C5 axial; C14 on C5 equatorial; C11 on C10 axial; N4 on C5 equatorial; C6 on C5 axial; C9 on C10 equatorial; C15 on C14 equatorial,0.0
2,differs in other angles,24.0
3,differs in other angles,34.5

**C1CCN[C@@]23CCSC[C@@H]2CCC[C@H]3CC1**

conformer,shape,ΔE (kJ/mol)
1,N4 on C5 equatorial; C14 on C5 axial; C11 on C10 equatorial; N4 on C5 axial; C6 on C5 equatorial; C9 on C10 axial; C15 on C14 equatorial,0.0
2,differs in other angles,1.8
3,differs in other angles,6.3
4,differs in other angles,28.5